Reaction thermochemistry (calculated, gas phase, 298.15 K, ±2 kJ/mol):

{"reaction": "CSc1ccn[nH]1 + nitric acid, O[N+](=O)[O-] -> CSc1cc([N+](=O)[O-])n[nH]1 + water, O", "heat_of_reaction_kj_per_mol": -111, "delta_g_kj_per_mol": -106, "log10_k": 18.6}
{"reaction": "CSc1ccn[nH]1 + nitric acid, O[N+](=O)[O-] -> CSc1[nH]ncc1[N+](=O)[O-] + water, O", "heat_of_reaction_kj_per_mol": -118, "delta_g_kj_per_mol": -111, "log10_k": 19.5}
{"reaction": "CSc1ccn[nH]1 + chlorine, ClCl -> CSc1[nH]ncc1Cl + hydrogen chloride, Cl", "heat_of_reaction_kj_per_mol": -115, "delta_g_kj_per_mol": -113, "log10_k": 19.9}
{"reaction": "CSc1ccn[nH]1 + chlorine, ClCl -> CSc1cc(Cl)n[nH]1 + hydrogen chloride, Cl", "heat_of_reaction_kj_per_mol": -116, "delta_g_kj_per_mol": -114, "log10_k": 20.0}
{"reaction": "Cc1cc(C#N)n[nH]1 + chlorine, ClCl -> Cc1[nH]nc(C#N)c1Cl + hydrogen chloride, Cl", "heat_of_reaction_kj_per_mol": -105, "delta_g_kj_per_mol": -103, "log10_k": 18.1}
{"reaction": "Cc1cc(C#N)n[nH]1 + water, O -> Cc1cc(C(N)=O)n[nH]1", "heat_of_reaction_kj_per_mol": -92, "delta_g_kj_per_mol": -47, "log10_k": 8.2}
{"reaction": "Cc1cc(C#N)n[nH]1 + nitric acid, O[N+](=O)[O-] -> Cc1[nH]nc(C#N)c1[N+](=O)[O-] + water, O", "heat_of_reaction_kj_per_mol": -101, "delta_g_kj_per_mol": -93, "log10_k": 16.4}
{"reaction": "Cc1cc(O)[nH]n1 + chlorine, ClCl -> Cc1n[nH]c(O)c1Cl + hydrogen chloride, Cl", "heat_of_reaction_kj_per_mol": -116, "delta_g_kj_per_mol": -114, "log10_k": 19.9}
{"reaction": "Cc1cc(O)[nH]n1 + nitric acid, O[N+](=O)[O-] -> Cc1n[nH]c(O)c1[N+](=O)[O-] + water, O", "heat_of_reaction_kj_per_mol": -151, "delta_g_kj_per_mol": -141, "log10_k": 24.6}
{"reaction": "Cc1cc(O)[nH]n1 + chlorine, ClCl -> Oc1cc(CCl)n[nH]1 + hydrogen chloride, Cl", "heat_of_reaction_kj_per_mol": -112, "delta_g_kj_per_mol": -110, "log10_k": 19.2}
{"reaction": "Cc1ccn[nH]1 + nitric acid, O[N+](=O)[O-] -> Cc1cc([N+](=O)[O-])n[nH]1 + water, O", "heat_of_reaction_kj_per_mol": -113, "delta_g_kj_per_mol": -109, "log10_k": 19.1}
{"reaction": "Cc1ccn[nH]1 + chlorine, ClCl -> Cc1cc(Cl)n[nH]1 + hydrogen chloride, Cl", "heat_of_reaction_kj_per_mol": -117, "delta_g_kj_per_mol": -115, "log10_k": 20.2}
{"reaction": "Cc1ccn[nH]1 + nitric acid, O[N+](=O)[O-] -> Cc1[nH]ncc1[N+](=O)[O-] + water, O", "heat_of_reaction_kj_per_mol": -124, "delta_g_kj_per_mol": -117, "log10_k": 20.4}
{"reaction": "Cc1ccn[nH]1 + chlorine, ClCl -> ClCc1ccn[nH]1 + hydrogen chloride, Cl", "heat_of_reaction_kj_per_mol": -109, "delta_g_kj_per_mol": -105, "log10_k": 18.5}